Distorted molecules, calculated positions (Å) and forces (eV/Å, ±0.009). Atoms in the order of the SMILES, hydrogens last

# CCc1cccnc1[S@@](C)=O

Energy above the relaxed shape: 1.829 eV

atom x y z Fx Fy Fz
C1 0.548 1.762 1.582 5.965 -5.393 -0.359
C2 -0.464 1.744 0.620 -4.081 0.108 -1.900
C3 -0.233 0.762 -0.470 -1.170 -2.636 -1.029
C4 0.251 1.130 -1.751 -0.839 -0.351 3.600
C5 0.519 0.247 -2.702 1.386 -0.472 -4.612
C6 0.160 -1.066 -2.565 -0.932 -2.496 1.944
N7 -0.447 -1.548 -1.435 0.600 2.550 0.820
C8 -0.606 -0.616 -0.384 0.952 -0.772 -1.929
S9 -1.360 -1.476 1.013 -1.041 -1.272 -2.857
C10 0.013 -2.513 1.413 1.747 4.943 2.200
O11 -1.601 -0.558 2.089 -0.053 1.498 2.149
H12 0.524 2.446 2.281 -0.492 3.643 3.461
H13 0.712 0.733 2.142 -0.748 1.859 -1.075
H14 1.549 1.861 1.049 -0.857 0.155 0.673
H15 -1.436 1.571 1.130 0.426 -0.151 -0.559
H16 -0.587 2.697 0.122 0.155 0.525 -0.025
H17 0.462 2.122 -1.814 0.712 2.749 -0.711
H18 0.980 0.557 -3.720 -0.799 -0.394 1.960
H19 0.365 -1.885 -3.265 -0.071 0.795 -0.115
H20 0.864 -1.725 1.660 -1.475 -1.826 -0.090
H21 -0.299 -3.038 2.261 -0.183 -0.915 1.279
H22 0.331 -3.071 0.644 0.795 -2.150 -2.827

# COCC(=O)/C=C/[C@@H](O)C(=O)OC

Energy above the relaxed shape: 0.311 eV

atom x y z Fx Fy Fz
C1 1.425 -2.962 0.886 -0.022 -3.584 -3.855
O2 2.590 -2.279 0.574 0.182 0.743 0.648
C3 2.764 -1.282 1.548 0.496 0.386 0.023
C4 1.776 -0.128 1.445 -0.026 0.026 -0.022
O5 1.477 0.503 2.439 0.016 -0.012 0.001
C6 1.251 0.193 0.094 0.003 0.025 0.007
C7 0.335 1.152 -0.051 0.015 -0.015 0.023
C8 -0.252 1.544 -1.375 -0.015 0.005 -0.019
O9 0.336 0.876 -2.452 0.026 0.009 0.016
C10 -1.749 1.268 -1.367 0.002 0.015 0.007
O11 -2.270 0.496 -2.133 -0.003 -0.003 -0.003
O12 -2.386 1.963 -0.433 -0.002 -0.002 -0.001
C13 -3.800 1.718 -0.359 -0.004 -0.010 0.014
H14 0.521 -2.418 0.751 -0.696 0.882 0.246
H15 1.375 -3.803 0.039 -0.091 1.599 1.760
H16 1.457 -3.513 1.793 0.117 -0.091 1.177
H17 3.764 -0.870 1.404 0.008 0.060 0.035
H18 2.700 -1.686 2.563 0.009 -0.013 -0.016
H19 1.623 -0.361 -0.755 -0.003 -0.007 -0.009
H20 -0.019 1.690 0.821 0.005 -0.007 -0.008
H21 -0.130 2.626 -1.496 0.000 -0.007 0.000
H22 -0.364 0.353 -2.863 -0.019 -0.011 -0.010
H23 -4.278 2.014 -1.289 -0.001 0.003 -0.012
H24 -4.155 2.322 0.467 0.001 0.005 -0.004
H25 -3.986 0.664 -0.177 0.004 0.002 0.000

# CC(C)[C@@H](Cl)CCCC(=O)O

Energy above the relaxed shape: 1.971 eV

atom x y z Fx Fy Fz
C1 1.182 -1.793 -1.762 -4.497 -6.014 -1.739
C2 -0.249 -1.287 -1.660 -1.810 -0.009 -0.380
C3 -1.384 -2.236 -2.328 6.812 -1.733 0.245
C4 -0.696 -0.982 -0.251 0.725 2.349 1.195
Cl5 -0.760 -2.348 0.878 -0.030 -0.560 -0.121
C6 0.160 0.145 0.433 2.068 -1.234 -1.003
C7 -0.346 0.663 1.716 -1.176 -0.407 2.128
C8 0.482 1.746 2.335 2.481 1.206 -4.895
C9 0.340 3.106 1.539 2.582 -5.155 4.099
O10 -0.374 3.222 0.663 -4.828 1.356 -5.452
O11 1.218 3.960 1.902 2.391 1.630 1.960
H12 1.862 -1.207 -1.359 3.247 2.843 1.438
H13 1.186 -2.839 -1.180 0.230 2.157 -1.165
H14 1.285 -2.073 -2.843 0.707 0.462 0.965
H15 -0.359 -0.300 -2.184 0.245 -0.686 0.341
H16 -1.034 -2.335 -3.370 -0.863 -0.109 0.268
H17 -1.316 -3.229 -1.820 -0.146 0.691 -0.512
H18 -2.269 -1.831 -2.169 -4.040 1.825 0.235
H19 -1.692 -0.541 -0.258 -0.259 -0.378 -0.163
H20 0.284 0.974 -0.272 -0.307 -0.110 -0.074
H21 1.232 -0.201 0.624 -1.270 0.023 -0.365
H22 -1.374 0.994 1.634 -0.286 0.495 -0.366
H23 -0.468 -0.094 2.512 0.448 -0.240 -0.639
H24 0.225 2.006 3.250 -1.196 0.636 4.536
H25 1.596 1.558 2.313 -1.155 -0.149 0.158
H26 1.108 4.734 1.375 -0.074 1.109 -0.693

# N#Cc1ccc([C@@H]2C=C2C(F)(F)F)cc1

Energy above the relaxed shape: 1.300 eV

atom x y z Fx Fy Fz
N1 -2.437 -4.761 0.165 -0.330 0.030 -0.154
C2 -2.066 -3.665 0.182 2.013 1.399 0.566
C3 -1.362 -2.335 0.311 -3.999 -1.099 0.015
C4 -0.024 -2.159 0.367 2.330 -3.367 -0.610
C5 0.538 -0.924 0.345 -1.394 1.133 1.332
C6 -0.286 0.211 0.507 -0.003 -0.683 -1.469
C7 0.376 1.541 0.582 -1.879 0.303 -0.162
C8 0.050 2.610 -0.532 2.893 -1.976 1.832
C9 1.269 2.083 -0.416 -3.182 1.539 -1.531
C10 2.525 1.976 -1.048 5.235 1.064 -0.541
F11 3.549 2.229 -0.104 -1.459 0.494 -1.102
F12 2.751 2.910 -2.113 -0.841 -2.437 2.345
F13 2.867 0.736 -1.420 -0.922 0.557 -0.871
C14 -1.704 0.066 0.418 2.731 -2.755 0.603
C15 -2.234 -1.229 0.384 -0.575 0.201 -0.678
H16 0.670 -3.073 0.364 -1.226 1.439 -0.089
H17 1.584 -0.922 0.427 1.239 0.678 -0.116
H18 0.479 1.866 1.587 0.192 0.552 0.818
H19 -0.662 3.273 -0.931 -0.473 0.484 -0.423
H20 -2.308 0.885 0.434 -1.565 2.148 0.102
H21 -3.337 -1.409 0.311 1.214 0.295 0.135

# Nc1ccc([C@H]2C=C[C@@H](CF)C=C2)cc1

Energy above the relaxed shape: 5.819 eV

atom x y z Fx Fy Fz
N1 -3.249 -1.909 -2.963 0.988 -4.580 -1.599
C2 -2.445 -1.079 -2.277 2.688 -3.922 3.508
C3 -2.882 0.141 -1.966 1.389 6.021 0.502
C4 -2.107 1.071 -1.233 3.826 -11.053 1.489
C5 -0.788 0.523 -0.475 -7.881 3.527 -2.959
C6 -0.067 1.342 0.418 0.926 1.569 1.952
C7 -0.167 0.922 1.917 5.992 1.385 -7.056
C8 0.884 0.411 2.443 4.969 0.615 2.542
C9 2.392 0.640 1.864 -1.546 -3.076 7.012
C10 3.135 -0.768 2.032 -0.815 0.567 -0.435
F11 3.239 -1.089 3.390 -0.098 0.142 -0.624
C12 2.366 1.039 0.536 4.965 2.603 -2.765
C13 1.330 1.358 -0.187 -1.778 2.812 -0.793
C14 -0.742 -0.756 -0.529 1.060 -7.179 -2.300
C15 -1.397 -1.655 -1.456 -1.834 5.066 -0.263
H16 -3.731 -1.473 -3.689 -0.946 0.506 -1.372
H17 -2.766 -2.838 -3.303 -1.410 2.731 0.875
H18 -3.588 0.638 -2.582 -1.195 -0.042 -0.399
H19 -2.015 1.993 -1.214 -0.841 8.793 -0.195
H20 -0.552 2.316 0.438 0.444 0.563 -0.556
H21 -0.980 0.688 2.295 -7.985 -1.247 3.311
H22 0.821 0.192 3.523 0.343 -0.586 -0.662
H23 2.950 1.292 2.765 -1.243 -1.087 -2.818
H24 2.558 -1.618 1.512 1.033 1.352 0.674
H25 4.155 -0.599 1.650 -0.351 -0.607 0.019
H26 3.445 1.358 0.158 -2.177 -1.022 0.236
H27 1.391 1.948 -1.174 0.111 -1.483 1.500
H28 0.050 -1.295 -0.079 0.810 -0.261 1.214
H29 -1.294 -2.674 -1.388 0.555 -2.110 -0.038

# CP(C)CC(=O)[C@@H](O)CN

Energy above the relaxed shape: 0.326 eV

atom x y z Fx Fy Fz
C1 -0.039 -2.219 -2.265 0.008 -0.581 0.813
P2 -0.004 -0.480 -1.708 -0.281 0.012 0.837
C3 -1.676 0.076 -2.231 -0.116 -1.548 -1.080
C4 -0.417 -0.828 0.105 0.729 1.962 -0.474
C5 -0.678 0.477 0.851 2.186 -1.061 -0.853
O6 -1.742 0.748 1.314 -1.480 0.352 0.581
C7 0.479 1.482 0.948 -1.333 1.360 0.352
O8 0.038 2.533 1.835 1.137 -0.273 -0.317
C9 1.795 0.918 1.425 -1.626 0.497 0.324
N10 1.467 0.168 2.628 1.502 0.186 1.551
H11 0.838 -2.766 -1.857 -0.506 0.387 -0.210
H12 0.036 -2.239 -3.337 -0.087 -0.135 -0.490
H13 -0.961 -2.728 -1.917 0.464 0.213 -0.334
H14 -1.898 1.046 -1.876 -0.230 0.998 0.652
H15 -1.660 0.165 -3.335 -0.123 -0.210 0.485
H16 -2.466 -0.652 -1.921 0.558 0.632 -0.257
H17 0.446 -1.305 0.533 0.316 -0.310 0.306
H18 -1.292 -1.400 0.218 -1.037 -1.008 -0.042
H19 0.585 1.919 -0.048 0.131 -0.022 -0.155
H20 -0.885 2.381 2.045 -0.307 -0.305 -0.155
H21 2.485 1.753 1.527 0.216 -0.020 0.137
H22 2.122 0.254 0.663 0.636 -0.645 -0.590
H23 1.093 0.831 3.346 0.473 -0.732 -0.919
H24 2.374 -0.180 3.014 -1.229 0.250 -0.163

# CC(C)COC(=O)COP(=O)(O)O

Energy above the relaxed shape: 10.804 eV

atom x y z Fx Fy Fz
C1 -0.365 0.128 -2.053 12.474 -20.113 -2.612
C2 -1.066 -1.253 -1.562 1.254 0.438 -8.904
C3 -2.251 -1.691 -2.562 -3.391 6.173 7.423
C4 -1.285 -1.286 -0.235 -9.799 -1.555 6.598
O5 -0.307 -1.438 0.806 -2.181 -1.113 -3.630
C6 -0.105 -0.260 1.168 9.730 0.958 5.688
O7 -0.529 0.819 1.247 -3.060 2.123 -1.100
C8 1.474 -0.456 1.959 -14.323 6.017 11.594
O9 1.764 0.818 2.748 0.897 -0.338 -3.025
P10 2.235 2.047 1.745 -4.172 0.619 -1.510
O11 2.691 1.596 0.407 -0.284 0.124 1.737
O12 3.118 3.018 2.529 4.483 -1.488 0.413
O13 0.957 3.153 1.768 3.125 -1.767 -0.091
H14 -0.835 0.774 -1.891 -12.385 17.020 3.680
H15 0.440 0.021 -1.278 0.238 1.130 -1.389
H16 -0.013 -0.082 -3.088 -0.104 0.806 0.944
H17 -0.453 -2.032 -1.959 1.635 -0.627 0.653
H18 -2.975 -2.419 -2.315 -0.229 -1.003 0.527
H19 -2.077 -1.577 -3.494 2.163 -0.031 -6.293
H20 -3.029 -0.497 -2.570 1.575 -3.268 0.334
H21 -2.154 -0.287 0.049 2.913 -2.663 -0.557
H22 -2.047 -2.157 0.037 1.545 1.419 -0.727
H23 1.148 -1.184 2.841 0.978 1.384 -1.851
H24 2.079 -0.820 1.459 10.785 -5.320 -8.591
H25 4.017 2.545 2.357 -1.398 1.805 0.896
H26 0.283 2.512 1.744 -2.470 -0.729 -0.207